**Bonds broken and formed (calculated, gas phase, 298.15 K, bond dissociation enthalpies in kJ/mol, from a machine-learned potential, ±2 kJ/mol)**

Oc1nc(C2CC2)cs1 + OO -> OC1CC1 + Oc1csc(O)n1; broken C-C in Oc1nc(C2CC2)cs1 483, O-O in OO 210; formed C-O in OC1CC1 430, C-O in Oc1csc(O)n1 482; ΔH 693 - 912 = -219 kJ/mol

CSc1cc(N)[nH]n1 + F -> Nc1cc(F)n[nH]1 + CS; broken C-S in CSc1cc(N)[nH]n1 381, F-H in F 570; formed C-F in Nc1cc(F)n[nH]1 541, S-H in CS 360; ΔH 951 - 901 = 50 kJ/mol